**Conformers of F[C@](S)(OCCl)[C@]1(Cl)CCSC1, calculated (gas phase, atoms numbered as in the SMILES, hydrogens last, from a machine-learned potential, ±0.004 eV)**

conformer: shape, ΔE (eV)
1: F1-C2-S3-H13 -174°; F1-C2-O4-C5 68°; C2-O4-C5-Cl6 104°; F1-C2-C7-Cl8 -179°, 0.000
2: F1-C2-S3-H13 179°; F1-C2-O4-C5 53°; C2-O4-C5-Cl6 -94°; F1-C2-C7-Cl8 -180°, 0.013
3: F1-C2-S3-H13 54°; F1-C2-O4-C5 43°; C2-O4-C5-Cl6 -96°; F1-C2-C7-Cl8 -65°, 0.024
4: F1-C2-S3-H13 28°; F1-C2-O4-C5 50°; C2-O4-C5-Cl6 -95°; F1-C2-C7-Cl8 179°, 0.078
5: F1-C2-S3-H13 -80°; F1-C2-O4-C5 15°; C2-O4-C5-Cl6 77°; F1-C2-C7-Cl8 54°, 0.115